Enthalpies of isomers (calculated, gas phase, 298.15 K)

C10H16S (±0.009 eV)

isomer,relative enthalpy (eV)
C1C[C@H]2C[C@H]3SCC[C@@H]3[C@@H]2C1,0.970
C1C[C@H]2C[C@H]3SCC[C@H]3[C@@H]2C1,0.230
C1C[C@H]2C[C@H]3SCC[C@@H]3[C@H]2C1,0.168
C1C[C@H]2C[C@H]3SCC[C@H]3[C@H]2C1,0.000

C7H9N3O (±0.02 eV)

isomer,relative enthalpy (eV)
ON[C@H]1CCc2nnccc21,2.398
CNc1cncc(/C=N/O)c1,1.669
CC(=O)Nc1cc(C)cnn1,0.088
NNc1ccccc1C(N)=O,0.000

C16H11FN2O (±0.013 eV)

isomer,relative enthalpy (eV)
Fc1ccnc2c(O/C=N\c3ccccc3)cccc12,0.090
Fc1ccnc2c(O/C=N/c3ccccc3)cccc12,0.000

C12H17F3O2 (±0.012 eV)

isomer,relative enthalpy (eV)
O=C[C@]12CCCC[C@H]1[C@@H](OC(F)(F)F)CCC2,0.263
O=C[C@]12CCCC[C@@H]1[C@H](OC(F)(F)F)CCC2,0.093
O=C[C@]12CCCC[C@H]1[C@H](OC(F)(F)F)CCC2,0.047
O=C[C@]12CCCC[C@@H]1[C@@H](OC(F)(F)F)CCC2,0.000

C11H13NOS (±0.01 eV)

isomer,relative enthalpy (eV)
C=C[C@H](O)S/C=C\c1ccc(N)cc1,0.020
C=C[C@H](O)S/C=C/c1ccc(N)cc1,0.000

C18H29N3O2 (±0.04 eV)

isomer,relative enthalpy (eV)
CC(C)[C@]12CCCN[C@]1(C#N)[C@H](CO)C[C@@H]2/C=N/[C@@H]1OC[C@H]1C,2.591
COc1ccc(N(C)[C@H]2CN[C@H]3CCOC[C@H]3C[C@@H](C)C2)cn1,1.841
CC[C@H](c1cc(C)n[nH]1)[C@H](O)CC(=O)[C@H]1C[C@H]2CCCN[C@@H]2C1,0.480
CO[C@H]1C[C@H](C[C@H]2C[C@H](C(N)=O)C[C@H]2C#N)[C@@H](C)[C@@H]2CCN[C@H]21,0.302
CC[C@H]1CC[C@H](C(C)=O)C[C@H]1O[C@@H](C)[C@@H](C)c1nccnc1N,0.000

C15H21N3O5S (±0.015 eV)

isomer,relative enthalpy (eV)
O=S(=O)(/C=C/[C@]1(NO)CC[C@H]2CCCC[C@@]2(O)O1)c1cccnn1,0.278
O=S(=O)(/C=C/[C@]1(NO)CC[C@@H]2CCCC[C@]2(O)O1)c1cccnn1,0.108
O=S(=O)(/C=C/[C@]1(NO)CC[C@H]2CCCC[C@]2(O)O1)c1cccnn1,0.055
O=S(=O)(/C=C/[C@]1(NO)CC[C@@H]2CCCC[C@@]2(O)O1)c1cccnn1,0.000

C12H16N4O (±0.012 eV)

isomer,relative enthalpy (eV)
O=C(N[C@]12CCCC[C@@H]1CC2)c1cncnn1,0.350
O=C(N[C@]12CCCC[C@H]1CC2)c1cncnn1,0.000